Bonds broken and formed (computed, gas phase, 298.15 K, bond dissociation enthalpies in kcal/mol, machine-learned potential, ±0.5 kcal/mol):

CCC(=O)C=C(C)O + O (water) -> CCC(=O)O (propionic acid) + C=C(C)O; broken C-C in CCC(=O)C=C(C)O 109.5, O-H in O (water) 118.6; formed C-O in CCC(=O)O (propionic acid) 109.4, C-H in C=C(C)O 113.5; ΔH 228.1 - 222.9 = 5.2 kcal/mol